Calculated vibrations of C#Cc1c(F)cc(CC[C@@H]2CC[C@@H](C(N)=O)[C@@H]3C[C@@H]23)cc1C(N)=O, C19H21FN2O2 (isolated molecules, harmonic)

Harmonic vibrations (cm^-1): 11, 13, 24, 27, 42, 52, 75, 84, 108, 142, 161, 187, 209, 224, 245, 271, 272, 278, 292, 306, 330, 348, 365, 373, 400, 404, 431, 439, 441, 468, 498, 502, 520, 535, 544, 569, 610, 610, 622, 634, 657, 669, 678, 697, 726, 735, 764, 783, 797, 835, 861, 877, 891, 902, 911, 920, 950, 955, 984, 994, 1006, 1032, 1047, 1069, 1072, 1084, 1097, 1113, 1122, 1128, 1145, 1167, 1184, 1193, 1209, 1220, 1226, 1240, 1249, 1266, 1279, 1285, 1297, 1306, 1319, 1339, 1351, 1360, 1369, 1381, 1388, 1401, 1424, 1457, 1469, 1486, 1493, 1495, 1496, 1502, 1509, 1606, 1621, 1635, 1660, 1745, 1764, 2161, 3018, 3032, 3036, 3042, 3044, 3053, 3068, 3083, 3092, 3093, 3108, 3115, 3124, 3202, 3204, 3216, 3456, 3586, 3602, 3728, 3740
Zero-point energy: 230.7 kcal/mol
Entropy at 298.15 K (vibrations below 60 cm^-1 counted as 60): 661.4 J/(mol K)
Rotational constants (GHz): 0.429, 0.109, 0.100